Calculated electron affinities of radicals (gas phase, 298.15 K, machine-learned potential, ±0.6 kcal/mol):

radical: anion; electron affinity (kcal/mol)
[NH]C(CO)C(=O)OCO: [NH-]C(CO)C(=O)OCO; 41.9
N[C](CO)C(=O)OCO: N[C-](CO)C(=O)OCO; 39.3
NC(C[O])C(=O)OCO: NC(C[O-])C(=O)OCO; 59.1
[NH]C(CO)C(=O)OC[N+](=O)[O-]: [NH-]C(CO)C(=O)OC[N+](=O)[O-]; 49.5
N[C](CO)C(=O)OC[N+](=O)[O-]: N[C-](CO)C(=O)OC[N+](=O)[O-]; 44.2
NC(C[O])C(=O)OC[N+](=O)[O-]: NC(C[O-])C(=O)OC[N+](=O)[O-]; 62.8
[NH]C(Cc1ccccc1)C(=O)OCBr: [NH-]C(Cc1ccccc1)C(=O)OCBr; 39.3
N[C](Cc1ccccc1)C(=O)OCBr: N[C-](Cc1ccccc1)C(=O)OCBr; 39.0
[NH]C(Cc1ccccc1)C(=O)OCC(=O)O: [NH-]C(Cc1ccccc1)C(=O)OCC(=O)O; 43.1
N[C](Cc1ccccc1)C(=O)OCC(=O)O: N[C-](Cc1ccccc1)C(=O)OCC(=O)O; 41.2
NC(Cc1ccccc1)C(=O)O[CH]C(=O)O: NC(Cc1ccccc1)C(=O)O[CH-]C(=O)O; 47.6
NC(Cc1ccccc1)C(=O)OCC([O])=O: NC(Cc1ccccc1)C(=O)OCC(=O)[O-]; 93.4